# Bond dissociation enthalpies (computed, gas phase, 298.15 K, from a machine-learned potential, ±0.4 kcal/mol)

## CC(=O)C=CCS

bond: radicals formed | bond dissociation enthalpy (kcal/mol)
C-C: methyl radical ([CH3]) + O=[C]C=CCS | 84.5
C-C: acetyl radical (C[C]=O) + [CH]=CCS | 96.6
C-C: [CH]=CC(C)=O + [CH2]S | 95.1
C-S: [CH2]C=CC(C)=O + sulfanyl radical ([SH]) | 57.6
C-H: [CH2]C(=O)C=CCS + hydrogen atom ([H]) | 96.9
C-H: CC(=O)[C]=CCS + hydrogen atom ([H]) | 110.1
C-H: CC(=O)C=[C]CS + hydrogen atom ([H]) | 107.6
C-H: CC(=O)C=C[CH]S + hydrogen atom ([H]) | 79.8
S-H: CC(=O)C=CC[S] + hydrogen atom ([H]) | 87.8

## CC(=O)C=CC[N+](=O)[O-]

C-C: methyl radical ([CH3]) + O=[C]C=CC[N+](=O)[O-] | 85.6
C-C: acetyl radical (C[C]=O) + [CH]=CC[N+](=O)[O-] | 95.8
C-C: [CH]=CC(C)=O + [CH2][N+](=O)[O-] | 99.5
C-H: [CH2]C(=O)C=CC[N+](=O)[O-] + hydrogen atom ([H]) | 95.9
C-H: CC(=O)[C]=CC[N+](=O)[O-] + hydrogen atom ([H]) | 109.9
C-H: CC(=O)C=[C]C[N+](=O)[O-] + hydrogen atom ([H]) | 109.9
C-H: CC(=O)C=C[CH][N+](=O)[O-] + hydrogen atom ([H]) | 83.0
C-N: [CH2]C=CC(C)=O + O=[N+][O-] | 42.0

## CC(=O)CC=CBr

C-C: methyl radical ([CH3]) + O=[C]CC=CBr | 85.5
C-C: acetyl radical (C[C]=O) + [CH2]C=CBr | 68.1
C-C: [CH2]C(C)=O + [CH]=CBr | 95.0
C-Br: [CH]=CCC(C)=O + bromine atom ([Br]) | 81.4
C-H: [CH2]C(=O)CC=CBr + hydrogen atom ([H]) | 96.5
C-H: CC(=O)[CH]C=CBr + hydrogen atom ([H]) | 80.5
C-H: CC(=O)C[C]=CBr + hydrogen atom ([H]) | 107.6
C-H: CC(=O)CC=[C]Br + hydrogen atom ([H]) | 109.6